Bond lengths and angles, computed (isolated molecules, atoms numbered as in the SMILES, hydrogens last):

CSCC(=C=O)[N+](=O)[O-]

bond: length (Å)
- C1-S2: 1.803
- S2-C3: 1.804
- C3-C4: 1.495
- C4=C5: 1.336
- C5=O6: 1.149
- C4-N7: 1.428
- N7=O8: 1.229
- N7-O9: 1.223
- C1-H10: 1.088
- C1-H11: 1.087
- C1-H12: 1.087
- C3-H13: 1.089
- C3-H14: 1.089

angle: value (degrees)
- C1-S2-C3: 99.4
- S2-C3-C4: 111.3
- C3-C4-C5: 124.5
- C3-C4-N7: 121.4
- C5-C4-N7: 114.1
- C4-C5-O6: 179.1
- C4-N7-O8: 117.6
- C4-N7-O9: 116.9
- O8-N7-O9: 125.5

CSCC(=C=O)c1ccc([N+](=O)[O-])cc1

bond: length (Å)
- C1-S2: 1.798
- S2-C3: 1.815
- C3-C4: 1.507
- C4=C5: 1.324
- C5=O6: 1.160
- C4-C7: 1.467
- C7:C8: 1.399
- C8:C9: 1.388
- C9:C10: 1.384
- C10-N11: 1.463
- N11=O12: 1.223
- N11-O13: 1.223
- C10:C14: 1.388
- C14:C15: 1.382
- C15:C7: 1.404
- C1-H16: 1.087
- C1-H17: 1.088
- C1-H18: 1.089
- C3-H19: 1.090
- C3-H20: 1.090
- C8-H21: 1.079
- C9-H22: 1.079
- C14-H23: 1.078
- C15-H24: 1.083

angle: value (degrees)
- C1-S2-C3: 99.0
- S2-C3-C4: 114.7
- C3-C4-C5: 116.8
- C3-C4-C7: 123.7
- C5-C4-C7: 119.5
- C4-C5-O6: 179.1
- C4-C7-C8: 120.3
- C4-C7-C15: 121.1
- C8-C7-C15: 118.6
- C7-C8-C9: 120.8
- C8-C9-C10: 119.0
- C9-C10-N11: 119.2
- C9-C10-C14: 121.8
- N11-C10-C14: 119.0

CSCC(Br)=C=O

bond: length (Å)
- C1-S2: 1.798
- S2-C3: 1.810
- C3-C4: 1.493
- C4-Br5: 1.886
- C4=C6: 1.315
- C6=O7: 1.163
- C1-H8: 1.087
- C1-H9: 1.088
- C1-H10: 1.088
- C3-H11: 1.090
- C3-H12: 1.091

angle: value (degrees)
- C1-S2-C3: 99.1
- S2-C3-C4: 114.4
- C3-C4-Br5: 120.5
- C3-C4-C6: 123.8
- Br5-C4-C6: 115.6
- C4-C6-O7: 179.3

CSCC=C=O

bond: length (Å)
- C1-S2: 1.797
- S2-C3: 1.813
- C3-C4: 1.500
- C4=C5: 1.314
- C5=O6: 1.163
- C1-H7: 1.087
- C1-H8: 1.088
- C1-H9: 1.088
- C3-H10: 1.090
- C3-H11: 1.089
- C4-H12: 1.079

angle: value (degrees)
- C1-S2-C3: 99.1
- S2-C3-C4: 113.9
- C3-C4-C5: 121.7
- C4-C5-O6: 179.0

C[Si](C)(C)C(=C=O)C[C@H]1CO1

bond: length (Å)
- C1-Si2: 1.867
- Si2-C3: 1.864
- Si2-C4: 1.864
- Si2-C5: 1.873
- C5=C6: 1.310
- C6=O7: 1.166
- C5-C8: 1.521
- C8-C9: 1.502
- C9-C10: 1.461
- C10-O11: 1.432
- O11-C9: 1.432
- C1-H12: 1.091
- C1-H13: 1.091
- C1-H14: 1.091
- C3-H15: 1.092
- C3-H16: 1.091
- C3-H17: 1.090
- C4-H18: 1.091
- C4-H19: 1.091
- C4-H20: 1.091
- C8-H21: 1.092
- C8-H22: 1.092
- C9-H23: 1.085
- C10-H24: 1.082
- C10-H25: 1.083

angle: value (degrees)
- C1-Si2-C3: 109.5
- C1-Si2-C4: 111.4
- C1-Si2-C5: 107.4
- C3-Si2-C4: 110.2
- C3-Si2-C5: 110.9
- C4-Si2-C5: 107.4
- Si2-C5-C6: 115.5
- Si2-C5-C8: 124.4
- C6-C5-C8: 120.1
- C5-C6-O7: 177.6
- C5-C8-C9: 112.6
- C8-C9-C10: 121.1
- C8-C9-O11: 115.6
- C10-C9-O11: 59.3

C[Si](C)(C)C(=C=O)Cc1ccco1

bond: length (Å)
- C1-Si2: 1.867
- Si2-C3: 1.865
- Si2-C4: 1.865
- Si2-C5: 1.867
- C5=C6: 1.310
- C6=O7: 1.165
- C5-C8: 1.524
- C8-C9: 1.487
- C9:C10: 1.357
- C10:C11: 1.433
- C11:C12: 1.354
- C12:O13: 1.360
- O13:C9: 1.361
- C1-H14: 1.091
- C1-H15: 1.091
- C1-H16: 1.090
- C3-H17: 1.091
- C3-H18: 1.091
- C3-H19: 1.091
- C4-H20: 1.091
- C4-H21: 1.091
- C4-H22: 1.092
- C8-H23: 1.091
- C8-H24: 1.091
- C10-H25: 1.076
- C11-H26: 1.075
- C12-H27: 1.074

angle: value (degrees)
- C1-Si2-C3: 111.0
- C1-Si2-C4: 109.5
- C1-Si2-C5: 107.6
- C3-Si2-C4: 110.1
- C3-Si2-C5: 108.0
- C4-Si2-C5: 110.5
- Si2-C5-C6: 116.4
- Si2-C5-C8: 123.1
- C6-C5-C8: 120.4
- C5-C6-O7: 177.7
- C5-C8-C9: 112.5
- C8-C9-C10: 132.9
- C8-C9-O13: 117.0
- C10-C9-O13: 110.1